# Proton affinities of O=C(NB(O)O)NC(F)(F)F, computed (isolated molecules, 298.15 K, machine-learned potential, ±0.5 kcal/mol)

ion formed	atom	proton affinity (kcal/mol)
OB(O)NC(=[OH+])NC(F)(F)F	O	201.1
O=C(NB(O)[OH2+])NC(F)(F)F	O	172.9